Bond lengths and angles of N[C@@]1(C=O)C[C@@]23CCO[C@H](Cl)[C@H]2S[C@H]3CC[C@H]1CCO, calculated (gas phase, atoms numbered as in the SMILES, hydrogens last)

bond: length (Å)
- N1-C2: 1.466
- C2-C3: 1.526
- C3=O4: 1.209
- C2-C5: 1.538
- C5-C6: 1.538
- C6-C7: 1.531
- C7-C8: 1.552
- C8-O9: 1.436
- O9-C10: 1.394
- C10-Cl11: 1.810
- C10-C12: 1.504
- C12-S13: 1.825
- S13-C14: 1.866
- C14-C15: 1.517
- C15-C16: 1.521
- C16-C17: 1.532
- C17-C18: 1.534
- C18-C19: 1.520
- C19-O20: 1.417
- C17-C2: 1.529
- C12-C6: 1.538
- C14-C6: 1.560

angle: value (degrees)
- N1-C2-C3: 102.9
- N1-C2-C5: 104.7
- N1-C2-C17: 115.5
- C3-C2-C5: 108.3
- C3-C2-C17: 110.8
- C5-C2-C17: 113.8
- C2-C3-O4: 125.7
- C2-C5-C6: 119.6
- C5-C6-C7: 113.3
- C5-C6-C12: 109.7
- C5-C6-C14: 113.0
- C7-C6-C12: 105.8
- C7-C6-C14: 121.6
- C12-C6-C14: 89.7